## Molecules in contact, calculated (gas phase, best geometry found, against the relaxed molecules far apart, machine-learned potential, ±0.4 kJ/mol)

| pair | interaction energy (kJ/mol) | closest contact |
| --- | --- | --- |
| COC[C@@H](C)F with O=c1cccc[nH]1 | -32.1 | F···H 1.89 Å |
| C[O-] with CSC | -69.6 | O···H 1.95 Å |